**Bonds broken and formed, calculated (isolated molecules, 298.15 K, bond dissociation enthalpies in kcal/mol, ±0.6 kcal/mol)**

NC(C(=O)NCBr)c1ccc(F)cc1 + hydrogen chloride, Cl -> NC(Cl)c1ccc(F)cc1 + O=CNCBr
Broken: C-C in NC(C(=O)NCBr)c1ccc(F)cc1 72.9, Cl-H in hydrogen chloride, Cl 103.0
Formed: C-Cl in NC(Cl)c1ccc(F)cc1 69.4, C-H in O=CNCBr 94.3
ΔH = 175.9 - 163.7 = 12.2 kcal/mol

NC(C(=O)NCC1CC1)C1CC1 + chlorine, ClCl -> NC(Cl)C(=O)NCC1CC1 + chlorocyclopropane, ClC1CC1
Broken: C-C in NC(C(=O)NCC1CC1)C1CC1 82.4, Cl-Cl in chlorine, ClCl 57.8
Formed: C-Cl in NC(Cl)C(=O)NCC1CC1 69.9, C-Cl in chlorocyclopropane, ClC1CC1 91.7
ΔH = 140.2 - 161.6 = -21.4 kcal/mol